## Conformers (calculated, gas phase, atoms numbered as in the SMILES, hydrogens last, ±0.4 kJ/mol)

### CP(C)[C@]1([Si](C)(C)C)CCC[C@@H]2OCCC[C@H]21

| conformer | shape | ΔE (kJ/mol) |
| --- | --- | --- |
| 1 | C1-P2-C4-Si5 167°; P2-C4-Si5-C6 29°; P2 on C4 equatorial; Si5 on C4 axial; O13 on C12 equatorial; C16 on C17 equatorial; C11 on C12 equatorial; C4 on C17 equatorial | 0.00 |
| 2 | C1-P2-C4-Si5 -91°; P2-C4-Si5-C6 -72°; P2 on C4 equatorial; Si5 on C4 axial; O13 on C12 equatorial; C16 on C17 equatorial; C11 on C12 equatorial; C4 on C17 equatorial | 9.46 |
| 3 | C1-P2-C4-Si5 42°; P2-C4-Si5-C6 -80°; P2 on C4 equatorial; Si5 on C4 axial; O13 on C12 equatorial; C16 on C17 equatorial; C11 on C12 equatorial; C4 on C17 equatorial | 16.82 |
| 4 | C1-P2-C4-Si5 -93°; P2-C4-Si5-C6 177° | 20.38 |

### CP(C)[C@]1([Si](C)(C)C)CCC[C@@H]2OCCC[C@@H]21

| conformer | shape | ΔE (kJ/mol) |
| --- | --- | --- |
| 1 | C1-P2-C4-Si5 57°; P2-C4-Si5-C6 -90°; P2 on C4 equatorial; Si5 on C4 axial; O13 on C12 equatorial; C16 on C17 axial; C11 on C12 axial; C4 on C17 equatorial | 0.00 |
| 2 | C1-P2-C4-Si5 161°; P2-C4-Si5-C6 47°; P2 on C4 equatorial; Si5 on C4 axial; O13 on C12 equatorial; C16 on C17 axial; C11 on C12 axial; C4 on C17 equatorial | 3.76 |
| 3 | C1-P2-C4-Si5 -44°; P2-C4-Si5-C6 -35°; P2 on C4 equatorial; Si5 on C4 axial; O13 on C12 equatorial; C16 on C17 axial; C11 on C12 axial; C4 on C17 equatorial | 10.96 |
| 4 | C1-P2-C4-Si5 80°; P2-C4-Si5-C6 -29°; P2 on C4 equatorial; Si5 on C4 axial; O13 on C12 equatorial; C16 on C17 axial; C11 on C12 axial; C4 on C17 equatorial | 15.98 |
| 5 | C1-P2-C4-Si5 -31°; P2-C4-Si5-C6 -59° | 23.92 |